Calculated conformers of C#C[C@H](Cl)CCc1ccncc1 (gas phase, atoms numbered as in the SMILES, hydrogens last, ±0.1 kcal/mol)

| conformer | shape | relative energy (kcal/mol) |
| --- | --- | --- |
| 1 | C2-C3-C5-C6 -177°; C3-C5-C6-C7 58°; C5-C6-C7-C8 -104° | 0.00 |
| 2 | C2-C3-C5-C6 -61°; C3-C5-C6-C7 -60°; C5-C6-C7-C8 -73° | 0.22 |
| 3 | C2-C3-C5-C6 59°; C3-C5-C6-C7 -178°; C5-C6-C7-C8 -87° | 0.67 |
| 4 | C2-C3-C5-C6 -175°; C3-C5-C6-C7 177°; C5-C6-C7-C8 -93° | 1.00 |
| 5 | C2-C3-C5-C6 70°; C3-C5-C6-C7 -64°; C5-C6-C7-C8 -69° | 1.79 |